**Bond strengths, computed (isolated molecules, 298.15 K, ±0.02 eV)**

CSCC=CCBr:

bond: radicals formed; bond dissociation enthalpy (eV)
C-Br: [CH2]C=CCSC + [Br]; 2.453
C-S: C[S] + [CH2]C=CCBr; 2.554
C-S: [CH3] + [S]CC=CCBr; 3.270
C-H: CS[CH]C=CCBr + [H]; 3.550
C-H: CSCC=C[CH]Br + [H]; 3.781
C-H: [CH2]SCC=CCBr + [H]; 4.093
C-C: [CH2]SC + [CH]=CCBr; 4.147
C-C: [CH]=CCSC + [CH2]Br; 4.418
C-H: CSC[C]=CCBr + [H]; 4.722
C-H: CSCC=[C]CBr + [H]; 4.756

CSCC=CCC(=O)O:

C-S: C[S] + [CH2]C=CCC(=O)O; 2.609
C-S: [CH3] + O=C(O)CC=CC[S]; 3.269
C-C: [CH2]C=CCSC + O=[C]O; 3.385
C-H: CSCC=C[CH]C(=O)O + [H]; 3.524
C-H: CS[CH]C=CCC(=O)O + [H]; 3.607
C-H: [CH2]SCC=CCC(=O)O + [H]; 4.088
C-C: [CH2]SC + [CH]=CCC(=O)O; 4.130
C-C: [CH]=CCSC + [CH2]C(=O)O; 4.241
C-O: CSCC=CC[C]=O + [OH]; 4.741
O-H: CSCC=CCC([O])=O + [H]; 4.747
C-H: CSC[C]=CCC(=O)O + [H]; 4.748
C-H: CSCC=[C]CC(=O)O + [H]; 4.777

CSCC=CCC(C)=O:

C-S: C[S] + [CH2]C=CCC(C)=O; 2.611
C-C: [CH2]C=CCSC + C[C]=O; 2.991
C-S: [CH3] + CC(=O)CC=CC[S]; 3.276
C-H: CSCC=C[CH]C(C)=O + [H]; 3.485
C-H: CS[CH]C=CCC(C)=O + [H]; 3.607
C-C: CSCC=CC[C]=O + [CH3]; 3.671
C-H: [CH2]SCC=CCC(C)=O + [H]; 4.085
C-C: [CH2]SC + [CH]=CCC(C)=O; 4.125
C-C: [CH]=CCSC + [CH2]C(C)=O; 4.165
C-H: [CH2]C(=O)CC=CCSC + [H]; 4.179
C-H: CSC[C]=CCC(C)=O + [H]; 4.710
C-H: CSCC=[C]CC(C)=O + [H]; 4.759